Computed enthalpies of isomers (gas phase, 298.15 K):

C6H9F3N2O (±0.2 kcal/mol):

isomer: relative enthalpy (kcal/mol)
- C=C[C@H](N)N/C=C/OC(F)(F)F: 1.8
- C=C[C@H](N)N/C=C\OC(F)(F)F: 0.0

C14H13FN2O (±0.8 kcal/mol):

- Nc1ccc(/C(Cc2ccc(F)cc2)=N/O)cc1: 46.2
- CNc1cc(F)cc(NC(=O)c2ccccc2)c1: 9.0
- O=C(NCc1ccccc1)Nc1ccc(F)cc1: 3.4
- Cc1ccc(NC(=O)Nc2ccc(F)cc2)cc1: 0.0

C5H9NO4Si (±0.2 kcal/mol):

- O=C(O)C/C=N/OC(=O)C[SiH3]: 0.6
- O=C(O)C/C=N\OC(=O)C[SiH3]: 0.0

C10H15NO (±0.5 kcal/mol):

- C#CC/N=C(\CC1CCC1)OC: 75.4
- CC#CC/C(=N\CC1CC1)OC: 72.7
- C#CCC/C(=N\CCC=C)OC: 69.3
- C#CCC/C(=N\CC(=C)C)OC: 66.1
- CC#CCNC(=O)CC1CCC1: 47.4
- OCCCCCc1ccncc1: 7.1
- N[C@H](CO)CCc1ccccc1: 2.6
- NCC[C@H](O)Cc1ccccc1: 0.0

C10H14O3 (±0.2 kcal/mol):

- C=CC/C=C\[C@H](CC(=O)O)OC=C: 0.2
- C=CC/C=C/[C@H](CC(=O)O)OC=C: 0.0

C8H11FO3 (±0.2 kcal/mol):

- CC(=O)C[C@H]1COC(=O)[C@H]1CF: 0.9
- CC(=O)C[C@H]1COC(=O)[C@@H]1CF: 0.0